Computed proton affinities (gas phase, 298.15 K, ±0.5 kcal/mol)

**Cc1ccc(CC(=O)C(=O)CN)cc1**

ion formed,atom,proton affinity (kcal/mol)
Cc1ccc(CC(=O)C(=O)C[NH3+])cc1,N,217.6

**FC(F)(F)Oc1cnco1**

ion formed,atom,proton affinity (kcal/mol)
FC(F)(F)Oc1c[nH+]co1,N,204.3
FC(F)(F)[OH+]c1cnco1,O,149.3

**CS(=O)(=O)C(Br)NC(=O)c1ccccc1**

ion formed,atom,proton affinity (kcal/mol)
CS(=O)(=O)C(Br)NC(=[OH+])c1ccccc1,O,211.8

**Cc1ccc(C2C(=O)NC2P(C)C)cc1**

ion formed,atom,proton affinity (kcal/mol)
Cc1ccc(C2C(=O)NC2[PH+](C)C)cc1,P,226.8
Cc1ccc(C2C(=[OH+])NC2P(C)C)cc1,O,214.1

**C=C(CCO)C1CO1**

ion formed,atom,proton affinity (kcal/mol)
C=C(CCO)C1C[OH+]1,O,213.2

**COC(=O)NC(=O)c1nnns1**

ion formed,atom,proton affinity (kcal/mol)
COC(=O)NC(=O)c1[nH+]nns1,N,204.1
COC(=[OH+])NC(=O)c1nnns1,O,202.5
COC(=O)NC(=[OH+])c1nnns1,O,201.5
COC(=O)NC(=O)c1n[nH+]ns1,N,200.5
COC(=O)NC(=O)c1nn[nH+]s1,N,189.7

**O=CC(O)C(O)Cc1ccc(Cl)cc1**

ion formed,atom,proton affinity (kcal/mol)
OC(C=[OH+])C(O)Cc1ccc(Cl)cc1,O,199.0
O=CC(O)C([OH2+])Cc1ccc(Cl)cc1,O,194.3
O=CC([OH2+])C(O)Cc1ccc(Cl)cc1,O,193.2

**CN(C)n1ccc(=O)cc1**

ion formed,atom,proton affinity (kcal/mol)
C[NH+](C)n1ccc(=O)cc1,N,201.6

**Cc1ccc(CC(N)(C#N)CCl)cc1**

ion formed,atom,proton affinity (kcal/mol)
Cc1ccc(CC([NH3+])(C#N)CCl)cc1,N,210.9
Cc1ccc(CC(N)(C#[NH+])CCl)cc1,N,195.1

**C1CCC2CCNCCC2NC1**

ion formed,atom,proton affinity (kcal/mol)
C1CCC2CCNCCC2[NH2+]C1,N,238.8
C1CCC2CC[NH2+]CCC2NC1,N,238.6

**CC(=O)C1CCN(C=O)C(=O)C1**

ion formed,atom,proton affinity (kcal/mol)
CC(=O)C1CCN(C=O)C(=[OH+])C1,O,212.6
CC(=O)C1CCN(C=[OH+])C(=O)C1,O,210.3
CC(=[OH+])C1CCN(C=O)C(=O)C1,O,197.2